Geometry and vibrations of N[C@@]1(F)OCC[C@H]1CN[C@@](O)(Br)c1ccccc1, C12H16BrFN2O2 (calculated, isolated molecules, Å, at the energy minimum)

Harmonic vibrations (cm^-1): 15, 29, 34, 40, 72, 102, 114, 161, 205, 212, 227, 276, 287, 300, 307, 326, 373, 392, 398, 414, 435, 480, 509, 572, 577, 596, 620, 632, 649, 659, 711, 742, 758, 778, 789, 847, 864, 905, 946, 948, 958, 975, 997, 1011, 1014, 1018, 1046, 1057, 1071, 1100, 1111, 1121, 1139, 1169, 1175, 1202, 1206, 1220, 1252, 1259, 1278, 1300, 1315, 1325, 1347, 1352, 1358, 1390, 1410, 1417, 1433, 1480, 1493, 1508, 1517, 1530, 1533, 1630, 1639, 1650, 3003, 3033, 3051, 3061, 3109, 3124, 3136, 3184, 3192, 3202, 3209, 3216, 3515, 3534, 3614, 3816
Zero-point energy: 173.4 kcal/mol
Entropy at 298.15 K (vibrations below 60 cm^-1 counted as 60): 561.9 J/(mol K)
Rotational constants (GHz): 0.430, 0.222, 0.180

34
N[C@@]1(F)OCC[C@H]1CN[C@@](O)(Br)c1ccccc1
O 0.039 2.870 1.661
H -3.477 -3.325 0.433
C -0.239 -0.651 1.008
C 0.566 1.626 1.403
Br 1.628 1.139 3.167
H 1.794 3.048 -2.808
C 2.668 0.775 0.190
H 4.334 0.123 -0.985
F -3.451 -0.263 -0.043
H 0.395 -0.748 0.128
H -0.467 -3.088 -0.039
C 1.551 1.602 0.252
H -1.390 0.704 -1.046
C 2.042 2.410 -1.972
H 0.366 3.054 -0.790
H -2.204 -1.235 1.627
N -1.582 -0.217 -1.418
N -0.508 0.762 1.228
C 1.239 2.417 -0.838
H 2.919 0.149 1.034
H 0.757 3.439 1.955
C 3.159 1.584 -2.029
C 3.467 0.767 -0.948
H -2.108 -0.142 -2.277
H 3.784 1.577 -2.910
H -1.206 0.924 1.943
H 0.291 -1.085 1.864
H -2.523 -4.129 -0.833
H -1.270 -3.451 1.502
C -2.604 -3.237 -0.220
O -2.766 -2.126 -1.105
C -1.535 -1.397 0.780
C -1.353 -2.898 0.569
C -2.316 -0.976 -0.481